**Calculated heats of reaction (gas phase, 298.15 K, ±0.02 to 0.06 eV)**

reaction: type | reaction enthalpy (eV)
- N#Cc1ccc(C=NO)[nH]1 + O → N#Cc1ccc(C=O)[nH]1 + NO: reverse of the oxime formation | 0.590
- N#Cc1ccc(C(=O)O)[nH]1 + O → N#Cc1ccc(C=O)[nH]1 + OO: reverse of the oxidation of the C(=O)-H group with hydrogen peroxide | 3.754
- C#N + Cc1ccc(C=O)[nH]1 → N#Cc1ccc(C=O)[nH]1 + C: reverse of the exchange of groups with methane | -0.229
- C=C(C)C=CC(Br)C(Br)c1ccc(C(F)(F)F)cc1 → C=C(C)C=CC=Cc1ccc(C(F)(F)F)cc1 + BrBr: reverse of the addition of bromine to the C=C bond | 0.875
- C=C(C)C(Br)C(Br)C=Cc1ccc(C(F)(F)F)cc1 → C=C(C)C=CC=Cc1ccc(C(F)(F)F)cc1 + BrBr: reverse of the addition of bromine to the C=C bond | 0.853
- C=C(C)C1CC=CCC1C=Cc1ccc(C(F)(F)F)cc1 → C=C(C)C=CC=Cc1ccc(C(F)(F)F)cc1 + C=CC=C: reverse of the Diels-Alder reaction with 1,3-butadiene | 1.315
- C=C(C)C=CC(Br)Cc1ccc(C(F)(F)F)cc1 → C=C(C)C=CC=Cc1ccc(C(F)(F)F)cc1 + Br: reverse of the addition of hydrogen bromide to the C=C bond | 0.434
- C#CC(Cl)C(CNS(=O)(=O)c1ccccn1)[N+](=O)[O-] → C#CC1(Cl)C(NS(=O)(=O)c2ccccn2)C1[N+](=O)[O-] + [H][H]: reverse of the opening of the three-membered ring with hydrogen | 1.723
- C#CC1=C([N+](=O)[O-])C1NS(=O)(=O)c1ccccn1 + Cl → C#CC1(Cl)C(NS(=O)(=O)c2ccccn2)C1[N+](=O)[O-]: reverse of the loss of hydrogen chloride | -1.495
- C#CC1(Cl)C([N+](=O)[O-])C1(Cl)NS(=O)(=O)c1ccccn1 + Cl → C#CC1(Cl)C(NS(=O)(=O)c2ccccn2)C1[N+](=O)[O-] + ClCl: reverse of the chlorination of a saturated carbon | 0.886
- C=CC1(Cl)C(NS(=O)(=O)c2ccccn2)C1[N+](=O)[O-] → C#CC1(Cl)C(NS(=O)(=O)c2ccccn2)C1[N+](=O)[O-] + [H][H]: reverse of the hydrogenation of the C#C bond to C=C | 1.869
- CC(C)(C)COc1cc(C#Cc2ccc(Cl)cc2)c(Br)c(NN)c1Br + Cl → CC(C)(C)COc1cc(C#Cc2ccccc2)c(Br)c(NN)c1Br + ClCl: reverse of the chlorination of the aromatic ring | 1.268
- CC(C)(C)COc1cc(C#Cc2ccccc2[N+](=O)[O-])c(Br)c(NN)c1Br + O → CC(C)(C)COc1cc(C#Cc2ccccc2)c(Br)c(NN)c1Br + O[N+](=O)[O-]: reverse of the nitration of the aromatic ring with nitric acid | 1.113
- CC(C)(CCl)COc1cc(C#Cc2ccccc2)c(Br)c(NN)c1Br + Cl → CC(C)(C)COc1cc(C#Cc2ccccc2)c(Br)c(NN)c1Br + ClCl: reverse of the chlorination of a saturated carbon | 1.210
- C#Cc1ccccc1 + Cc1cc(OCC(C)(C)C)c(Br)c(NN)c1Br → CC(C)(C)COc1cc(C#Cc2ccccc2)c(Br)c(NN)c1Br + C: reverse of the exchange of groups with methane | -0.321
- COc1ccc(C(Cl)CP)cc1 → COc1ccc(C=CP)cc1 + Cl: reverse of the addition of hydrogen chloride to the C=C bond | 0.531
- COc1ccc(C=CP)c([N+](=O)[O-])c1 + O → COc1ccc(C=CP)cc1 + O[N+](=O)[O-]: reverse of the nitration of the aromatic ring with nitric acid | 1.154
- COc1ccc(C=CP)cc1Cl + Cl → COc1ccc(C=CP)cc1 + ClCl: reverse of the chlorination of the aromatic ring | 1.195
- COc1ccc(C(Br)C(P)Br)cc1 → COc1ccc(C=CP)cc1 + BrBr: reverse of the addition of bromine to the C=C bond | 1.028
- NCCC(Br)C(Br)c1cccc(C=O)c1 → NCCC=Cc1cccc(C=O)c1 + BrBr: reverse of the addition of bromine to the C=C bond | 1.118
- COC(O)c1cccc(C=CCCN)c1 → NCCC=Cc1cccc(C=O)c1 + CO: reverse of the addition of methanol to the carbonyl group | 0.345
- NCCC=Cc1cc(C=O)ccc1[N+](=O)[O-] + O → NCCC=Cc1cccc(C=O)c1 + O[N+](=O)[O-]: reverse of the nitration of the aromatic ring with nitric acid | 1.101
- NCCC=Cc1cc(Cl)cc(C=O)c1 + Cl → NCCC=Cc1cccc(C=O)c1 + ClCl: reverse of the chlorination of the aromatic ring | 1.249
- CC(=O)O + CC(C)(C)c1ccc2cccc(N)c2c1 → CC(=O)Nc1cccc2ccc(C(C)(C)C)cc12 + O: reverse of the hydrolysis of the C(=O)-N bond | -0.022
- CC(=O)Nc1cccc2ccc(C(C)(C)C)c(Cl)c12 + Cl → CC(=O)Nc1cccc2ccc(C(C)(C)C)cc12 + ClCl: reverse of the chlorination of the aromatic ring | 0.754
- CC(=O)Nc1cccc2c([N+](=O)[O-])cc(C(C)(C)C)cc12 + O → CC(=O)Nc1cccc2ccc(C(C)(C)C)cc12 + O[N+](=O)[O-]: reverse of the nitration of the aromatic ring with nitric acid | 1.155
- CC(=O)Nc1cccc2ccc(C(C)(C)CCl)cc12 + Cl → CC(=O)Nc1cccc2ccc(C(C)(C)C)cc12 + ClCl: reverse of the chlorination of a saturated carbon | 1.230
- CSCC=CS(C)=O + O → CSC=CCSC + OO: reverse of the oxidation of the sulfur atom with hydrogen peroxide | 2.138
- CSC=CCS(C)=O + O → CSC=CCSC + OO: reverse of the oxidation of the sulfur atom with hydrogen peroxide | 2.285
- CSCCCSC → CSC=CCSC + [H][H]: reverse of the hydrogenation of the C=C bond | 1.154